Calculated bonds broken and formed (gas phase, 298.15 K, bond dissociation enthalpies in kcal/mol, ±0.6 kcal/mol)

NC(=O)C1CCC(=O)C(C2CC2)C1 + hydrogen peroxide (OO) → hydroxycyclopropane (OC1CC1) + NC(=O)C1CCC(=O)C(O)C1
Broken: C-C in NC(=O)C1CCC(=O)C(C2CC2)C1 91.9, O-O in hydrogen peroxide (OO) 50.1
Formed: C-O in hydroxycyclopropane (OC1CC1) 102.7, C-O in NC(=O)C1CCC(=O)C(O)C1 91.9
ΔH = 142.0 - 194.6 = -52.6 kcal/mol